**Calculated reaction energies (isolated molecules, 298.15 K, ±0.02 eV)**

{"reaction": "C#CCC=NC + chlorine (ClCl) → C#CC(Cl)C=NC + hydrogen chloride (Cl)", "type": "chlorination of a saturated carbon", "reaction_enthalpy_ev": -1.027}
{"reaction": "C#CCC=NCC=O + hydroxylamine (NO) → C#CCC=NCC=NO + water (O)", "type": "oxime formation", "reaction_enthalpy_ev": -0.582}
{"reaction": "C#CCC=NCN + methane (C) → ethylacetylene (C#CCC) + C=NCN", "type": "exchange of groups with methane", "reaction_enthalpy_ev": 0.303}
{"reaction": "C#CCC=NCN(C)C + hydrogen ([H][H]) → C#CCCNCN(C)C", "type": "hydrogenation of the C=N bond", "reaction_enthalpy_ev": -0.959}
{"reaction": "C#CCN=C + hydrogen ([H][H]) → C#CCNC", "type": "hydrogenation of the C=N bond", "reaction_enthalpy_ev": -1.108}
{"reaction": "C#CCN=CCC#N + water (O) → C#CCN=CCC(N)=O", "type": "addition of water to the C≡N bond", "reaction_enthalpy_ev": -0.884}
{"reaction": "C#CCN=CCCl + hydrogen ([H][H]) → C#CCNCCCl", "type": "hydrogenation of the C=N bond", "reaction_enthalpy_ev": -1.058}
{"reaction": "C#CCN=CCN + chlorine (ClCl) → C#CC(Cl)N=CCN + hydrogen chloride (Cl)", "type": "chlorination of a saturated carbon", "reaction_enthalpy_ev": -1.249}